## Bond dissociation enthalpy by substituent (computed, gas phase, 298.15 K, machine-learned potential, ±0.6 kcal/mol)

substituent	molecule	product	bond dissociation enthalpy (kcal/mol)
methylthio	CSCNC(=O)c1cccc(-c2ccccc2)c1	CSC[N]C(=O)c1cccc(-c2ccccc2)c1 + [H]	105.7
hydroxymethyl	O=C(NCCO)c1cccc(-c2ccccc2)c1	O=C([N]CCO)c1cccc(-c2ccccc2)c1 + [H]	105.7
mercapto	O=C(NCS)c1cccc(-c2ccccc2)c1	O=C([N]CS)c1cccc(-c2ccccc2)c1 + [H]	106.0
ethyl	CCCNC(=O)c1cccc(-c2ccccc2)c1	CCC[N]C(=O)c1cccc(-c2ccccc2)c1 + [H]	106.1
methyl	CCNC(=O)c1cccc(-c2ccccc2)c1	CC[N]C(=O)c1cccc(-c2ccccc2)c1 + [H]	106.3
amino	NCNC(=O)c1cccc(-c2ccccc2)c1	NC[N]C(=O)c1cccc(-c2ccccc2)c1 + [H]	106.6
vinyl	C=CCNC(=O)c1cccc(-c2ccccc2)c1	C=CC[N]C(=O)c1cccc(-c2ccccc2)c1 + [H]	106.7
bromo	O=C(NCBr)c1cccc(-c2ccccc2)c1	O=C([N]CBr)c1cccc(-c2ccccc2)c1 + [H]	107.1
hydroxy	O=C(NCO)c1cccc(-c2ccccc2)c1	O=C([N]CO)c1cccc(-c2ccccc2)c1 + [H]	107.4
fluoro	O=C(NCF)c1cccc(-c2ccccc2)c1	O=C([N]CF)c1cccc(-c2ccccc2)c1 + [H]	107.9
formyl	O=CCNC(=O)c1cccc(-c2ccccc2)c1	O=CC[N]C(=O)c1cccc(-c2ccccc2)c1 + [H]	108.7
chloro	O=C(NCCl)c1cccc(-c2ccccc2)c1	O=C([N]CCl)c1cccc(-c2ccccc2)c1 + [H]	108.7